Computed positions (Å), relaxed molecules. Atoms in the order of the SMILES, hydrogens last

atom x y z
C1 -0.02 -0.91 -3.32
C2 0.80 0.02 -2.42
C3 1.09 -0.61 -1.09
C4 2.22 -1.40 -0.90
C5 2.45 -2.04 0.32
C6 1.54 -1.89 1.36
C7 0.41 -1.08 1.20
C8 -0.52 -0.93 2.33
C9 -1.21 0.17 2.67
C10 -1.12 1.50 1.99
O11 -2.15 1.62 1.03
C12 -2.10 2.88 0.40
C13 0.19 -0.46 -0.03
H14 -0.23 -0.45 -4.28
H15 0.52 -1.84 -3.50
H16 -0.96 -1.16 -2.85
H17 1.74 0.27 -2.92
H18 0.26 0.95 -2.27
H19 2.93 -1.53 -1.71
H20 3.32 -2.66 0.45
H21 1.71 -2.38 2.31
H22 -0.64 -1.81 2.95
H23 -1.88 0.10 3.52
H24 -0.14 1.61 1.51
H25 -1.22 2.30 2.73
H26 -1.15 3.03 -0.11
H27 -2.91 2.91 -0.33
H28 -2.24 3.68 1.13
H29 -0.71 0.12 -0.18

SMILES: CCc1cccc(/C=C\COC)c1

---

atom x y z
Br1 -1.63 0.02 2.45
C2 0.25 -0.30 2.42
O3 1.08 0.74 2.01
C4 0.99 -0.42 1.16
C5 0.37 -0.21 -0.16
C6 -0.26 0.91 -0.63
C7 -0.75 0.73 -1.95
C8 -0.48 -0.51 -2.46
S9 0.38 -1.47 -1.33
H10 0.55 -0.84 3.31
H11 1.88 -1.04 1.17
H12 -0.36 1.81 -0.05
H13 -1.28 1.49 -2.51
H14 -0.73 -0.91 -3.42

SMILES: Br[C@@H]1O[C@@H]1c1cccs1

---

atom x y z
O1 -0.48 3.24 -0.98
C2 -0.20 2.35 -0.22
N3 -0.79 1.90 0.93
C4 0.21 0.88 1.23
C5 -0.31 -0.51 1.38
C6 0.34 -1.58 1.92
C7 -0.44 -2.77 1.88
C8 -1.66 -2.57 1.32
S9 -1.88 -0.94 0.82
C10 0.90 1.28 -0.13
C11 0.97 0.27 -1.23
C12 0.98 0.75 -2.66
C13 -0.21 0.01 -2.12
H14 -1.51 2.32 1.51
H15 0.84 1.13 2.08
H16 1.33 -1.52 2.34
H17 -0.11 -3.73 2.26
H18 -2.45 -3.29 1.17
H19 1.88 1.75 0.04
H20 1.60 -0.58 -1.01
H21 1.62 0.24 -3.36
H22 0.85 1.81 -2.82
H23 -1.11 0.58 -1.94
H24 -0.37 -1.01 -2.43

SMILES: O=C1N[C@@H](c2cccs2)[C@H]1C1CC1

---

atom x y z
C1 0.13 -4.37 -1.98
C2 0.14 -3.06 -1.23
O3 0.61 -2.96 -0.11
N4 -0.40 -2.00 -1.90
C5 -0.48 -0.69 -1.43
C6 -0.99 0.43 -2.05
C7 -0.82 1.50 -1.13
C8 -0.22 1.00 0.01
C9 0.19 1.66 1.29
C10 -0.55 1.01 2.47
C11 -0.15 3.14 1.24
C12 1.70 1.50 1.50
N13 -0.02 -0.34 -0.20
H14 -0.23 -5.14 -1.31
H15 1.15 -4.61 -2.25
H16 -0.48 -4.35 -2.88
H17 -0.77 -2.16 -2.82
H18 -1.42 0.47 -3.03
H19 -1.11 2.52 -1.29
H20 -0.32 -0.05 2.55
H21 -1.63 1.12 2.35
H22 -0.25 1.49 3.41
H23 0.37 3.63 0.42
H24 -1.23 3.29 1.11
H25 0.14 3.62 2.17
H26 1.99 0.45 1.55
H27 2.25 1.96 0.68
H28 2.00 1.98 2.44
H29 0.40 -1.03 0.41

SMILES: CC(=O)Nc1ccc(C(C)(C)C)[nH]1

---

atom x y z
F1 0.55 -2.62 3.78
C2 -0.12 -2.24 2.71
F3 -1.26 -1.66 3.09
F4 -0.45 -3.32 2.00
O5 0.67 -1.40 2.00
C6 0.11 -0.90 0.84
C7 0.81 -0.09 0.06
C8 0.24 0.43 -1.20
O9 0.12 1.87 -1.06
C10 -0.31 2.50 -2.15
F11 0.50 2.34 -3.20
F12 -0.39 3.79 -1.88
F13 -1.52 2.08 -2.54
H14 -0.91 -1.21 0.63
H15 1.82 0.19 0.34
H16 -0.75 0.01 -1.39
H17 0.89 0.22 -2.05

SMILES: FC(F)(F)O/C=C/COC(F)(F)F

---

atom x y z
C1 -3.12 0.23 0.07
O2 -1.87 0.21 -0.59
C3 -0.81 0.02 0.32
C4 0.48 0.02 -0.47
C5 1.69 -0.18 0.41
C6 3.03 -0.18 -0.29
O7 1.60 -0.34 1.60
H8 -3.88 0.37 -0.69
H9 -3.17 1.04 0.80
H10 -3.30 -0.72 0.59
H11 -0.80 0.81 1.07
H12 -0.94 -0.93 0.85
H13 0.46 -0.77 -1.22
H14 0.58 0.96 -1.01
H15 3.82 -0.34 0.43
H16 3.18 0.77 -0.81
H17 3.05 -0.97 -1.05

SMILES: COCCC(C)=O